Isomers, computed (isolated molecules, 298.15 K, ±0.2 kcal/mol)

C8H13NO:

isomer	enthalpy above the lowest of these (kcal/mol)
C=CC/C=C/C(=O)CCN	0.0
C=CC/C=C\C(=O)CCN	2.3

C11H10N2O5:

isomer	enthalpy above the lowest of these (kcal/mol)
NC(=O)/C(O)=C/C(=O)Cc1ccc([N+](=O)[O-])cc1	0.0
NC(=O)/C(O)=C\C(=O)Cc1ccc([N+](=O)[O-])cc1	3.4

C8H7N3O2:

isomer	enthalpy above the lowest of these (kcal/mol)
C#Cc1nccc(/C=N/O)c1NO	0.0
C#Cc1nccc(/C=N\O)c1NO	3.1

C12H16O3:

isomer	enthalpy above the lowest of these (kcal/mol)
COc1ccc([C@H](O)/C=C\CCO)cc1	0.0
COc1ccc([C@H](O)/C=C/CCO)cc1	0.0

C10H13NO2:

isomer	enthalpy above the lowest of these (kcal/mol)
C=CC[C@H]1C(=O)NC(=O)[C@@H]1C(=C)C	0.0
C=CC[C@H]1C(=O)NC(=O)[C@H]1C(=C)C	2.3

C10H9NO2S:

isomer	enthalpy above the lowest of these (kcal/mol)
C#C[C@H]1C[C@H]1S(=O)(=O)c1ccccn1	2.1
C#C[C@H]1C[C@@H]1S(=O)(=O)c1ccccn1	0.0

C14H23BrN4O3S:

isomer	enthalpy above the lowest of these (kcal/mol)
CCN(c1cccnc1)[C@H](CO[C@@H]1CCCN[C@@H]1Br)S(N)(=O)=O	3.0
CCN(c1cccnc1)[C@H](CO[C@H]1CCCN[C@@H]1Br)S(N)(=O)=O	4.4
CCN(c1cccnc1)[C@H](CO[C@@H]1CCCN[C@H]1Br)S(N)(=O)=O	0.0
CCN(c1cccnc1)[C@H](CO[C@H]1CCCN[C@H]1Br)S(N)(=O)=O	2.1

C13H12O2:

isomer	enthalpy above the lowest of these (kcal/mol)
C#C[C@H]1C[C@H](Cc2ccccc2)C(=O)O1	0.0
C#C[C@H]1C[C@@H](Cc2ccccc2)C(=O)O1	0.5